Bonds broken and formed, calculated (gas phase, 298.15 K, bond dissociation enthalpies in kcal/mol, machine-learned potential, ±0.5 kcal/mol)

CC(O)(O)CC1CC1 + N → NC1CC1 + CC(C)(O)O: ΔH 9.0 kcal/mol
  broken: C-C in CC(O)(O)CC1CC1 100.8, N-H in N 107.2
  formed: C-N in NC1CC1 95.6, C-H in CC(C)(O)O 103.4